**Calculated effects of one substituent (isolated molecules, 298.15 K, from a machine-learned potential, ±0.5 kcal/mol)**

Bond dissociation enthalpy

substituent      molecule                      product                               bond dissociation enthalpy (kcal/mol)
fluoro           CC(=O)OCOC(=O)NCF             CC(=O)OCOC(=O)[N]CF + [H]             111.1
carbamoyl        CC(=O)OCOC(=O)NCC(N)=O        CC(=O)OCOC(=O)[N]CC(N)=O + [H]        110.5
hydroxy          CC(=O)OCOC(=O)NCO             CC(=O)OCOC(=O)[N]CO + [H]             110.1
nitro            CC(=O)OCOC(=O)NC[N+](=O)[O-]  CC(=O)OCOC(=O)[N]C[N+](=O)[O-] + [H]  111.9
ethyl            CCCNC(=O)OCOC(C)=O            CCC[N]C(=O)OCOC(C)=O + [H]            108.4
isopropyl        CC(=O)OCOC(=O)NCC(C)C         CC(=O)OCOC(=O)[N]CC(C)C + [H]         109.4
cyclopropyl      CC(=O)OCOC(=O)NCC1CC1         CC(=O)OCOC(=O)[N]CC1CC1 + [H]         110.1
methoxycarbonyl  COC(=O)CNC(=O)OCOC(C)=O       COC(=O)C[N]C(=O)OCOC(C)=O + [H]       111.2
chloro           CC(=O)OCOC(=O)NCCl            CC(=O)OCOC(=O)[N]CCl + [H]            110.9
vinyl            C=CCNC(=O)OCOC(C)=O           C=CC[N]C(=O)OCOC(C)=O + [H]           109.0
trifluoromethyl  CC(=O)OCOC(=O)NCC(F)(F)F      CC(=O)OCOC(=O)[N]CC(F)(F)F + [H]      111.5
methylsulfonyl   CC(=O)OCOC(=O)NCS(C)(=O)=O    CC(=O)OCOC(=O)[N]CS(C)(=O)=O + [H]    113.0
H                CNC(=O)OCOC(C)=O              C[N]C(=O)OCOC(C)=O + [H]              108.5
bromo            CC(=O)OCOC(=O)NCBr            CC(=O)OCOC(=O)[N]CBr + [H]            110.6
methyl           CCNC(=O)OCOC(C)=O             CC[N]C(=O)OCOC(C)=O + [H]             108.1
acetoxy          CC(=O)OCNC(=O)OCOC(C)=O       CC(=O)OC[N]C(=O)OCOC(C)=O + [H]       112.3
phenyl           CC(=O)OCOC(=O)NCc1ccccc1      CC(=O)OCOC(=O)[N]Cc1ccccc1 + [H]      108.1
ethynyl          C#CCNC(=O)OCOC(C)=O           C#CC[N]C(=O)OCOC(C)=O + [H]           109.3
tert-butyl       CC(=O)OCOC(=O)NCC(C)(C)C      CC(=O)OCOC(=O)[N]CC(C)(C)C + [H]      108.5
carboxy          CC(=O)OCOC(=O)NCC(=O)O        CC(=O)OCOC(=O)[N]CC(=O)O + [H]        109.7
mercapto         CC(=O)OCOC(=O)NCS             CC(=O)OCOC(=O)[N]CS + [H]             109.2
aminomethyl      CC(=O)OCOC(=O)NCCN            CC(=O)OCOC(=O)[N]CCN + [H]            109.7
dimethylamino    CC(=O)OCOC(=O)NCN(C)C         CC(=O)OCOC(=O)[N]CN(C)C + [H]         108.9
acetyl           CC(=O)CNC(=O)OCOC(C)=O        CC(=O)C[N]C(=O)OCOC(C)=O + [H]        109.8
methylthio       CSCNC(=O)OCOC(C)=O            CSC[N]C(=O)OCOC(C)=O + [H]            108.0
formyl           CC(=O)OCOC(=O)NCC=O           CC(=O)OCOC(=O)[N]CC=O + [H]           109.6
hydroxymethyl    CC(=O)OCOC(=O)NCCO            CC(=O)OCOC(=O)[N]CCO + [H]            108.9
amino            CC(=O)OCOC(=O)NCN             CC(=O)OCOC(=O)[N]CN + [H]             109.9
cyano            CC(=O)OCOC(=O)NCC#N           CC(=O)OCOC(=O)[N]CC#N + [H]           109.4
methoxy          COCNC(=O)OCOC(C)=O            COC[N]C(=O)OCOC(C)=O + [H]            111.7
benzyl           CC(=O)OCOC(=O)NCCc1ccccc1     CC(=O)OCOC(=O)[N]CCc1ccccc1 + [H]     110.4

Proton affinity

substituent      molecule                   product                        proton affinity (kcal/mol)
hydroxy          Nc1nc(O)c[nH]1             Nc1[nH]cc(O)[nH+]1             227.0
bromo            Nc1nc(Br)c[nH]1            Nc1[nH]cc(Br)[nH+]1            225.5
acetyl           CC(=O)c1c[nH]c(N)n1        CC(=O)c1c[nH]c(N)[nH+]1        229.4
chloro           Nc1nc(Cl)c[nH]1            Nc1[nH]cc(Cl)[nH+]1            224.5
acetamido        CC(=O)Nc1c[nH]c(N)n1       CC(=O)Nc1c[nH]c(N)[nH+]1       233.0
methylsulfonyl   CS(=O)(=O)c1c[nH]c(N)n1    CS(=O)(=O)c1c[nH]c(N)[nH+]1    221.8
ethyl            CCc1c[nH]c(N)n1            CCc1c[nH]c(N)[nH+]1            234.7
amino            Nc1c[nH]c(N)n1             Nc1c[nH]c(N)[nH+]1             232.4
cyano            N#Cc1c[nH]c(N)n1           N#Cc1c[nH]c(N)[nH+]1           217.1
benzyl           Nc1nc(Cc2ccccc2)c[nH]1     Nc1[nH]cc(Cc2ccccc2)[nH+]1     236.4
carbamoyl        NC(=O)c1c[nH]c(N)n1        NC(=O)c1c[nH]c(N)[nH+]1        227.1
H                Nc1ncc[nH]1                Nc1[nH]cc[nH+]1                231.2
dimethylamino    CN(C)c1c[nH]c(N)n1         CN(C)c1c[nH]c(N)[nH+]1         234.1
cyclopropyl      Nc1nc(C2CC2)c[nH]1         Nc1[nH]cc(C2CC2)[nH+]1         235.8
trifluoromethyl  Nc1nc(C(F)(F)F)c[nH]1      Nc1[nH]cc(C(F)(F)F)[nH+]1      220.2
phenyl           Nc1nc(-c2ccccc2)c[nH]1     Nc1[nH]cc(-c2ccccc2)[nH+]1     232.6
methoxy          COc1c[nH]c(N)n1            COc1c[nH]c(N)[nH+]1            232.0
methyl           Cc1c[nH]c(N)n1             Cc1c[nH]c(N)[nH+]1             234.2
isopropyl        CC(C)c1c[nH]c(N)n1         CC(C)c1c[nH]c(N)[nH+]1         235.3
mercapto         Nc1nc(S)c[nH]1             Nc1[nH]cc(S)[nH+]1             229.5
aminomethyl      NCc1c[nH]c(N)n1            NCc1c[nH]c(N)[nH+]1            237.5
formyl           Nc1nc(C=O)c[nH]1           Nc1[nH]cc(C=O)[nH+]1           226.2
fluoro           Nc1nc(F)c[nH]1             Nc1[nH]cc(F)[nH+]1             220.9
nitro            Nc1nc([N+](=O)[O-])c[nH]1  Nc1[nH]cc([N+](=O)[O-])[nH+]1  216.3
hydroxymethyl    Nc1nc(CO)c[nH]1            Nc1[nH]cc(CO)[nH+]1            233.5
tert-butyl       CC(C)(C)c1c[nH]c(N)n1      CC(C)(C)c1c[nH]c(N)[nH+]1      235.5
acetoxy          CC(=O)Oc1c[nH]c(N)n1       CC(=O)Oc1c[nH]c(N)[nH+]1       229.9
vinyl            C=Cc1c[nH]c(N)n1           C=Cc1c[nH]c(N)[nH+]1           232.0
methylthio       CSc1c[nH]c(N)n1            CSc1c[nH]c(N)[nH+]1            231.0
carboxy          Nc1nc(C(=O)O)c[nH]1        Nc1[nH]cc(C(=O)O)[nH+]1        226.7
ethynyl          C#Cc1c[nH]c(N)n1           C#Cc1c[nH]c(N)[nH+]1           229.4

substituent      molecule                        product                             proton affinity (kcal/mol)
ethynyl          C#Cc1cccc(C(=O)OCO)c1           C#Cc1cccc(C(=[OH+])OCO)c1           201.4
carbamoyl        NC(=O)c1cccc(C(=O)OCO)c1        NC(=O)c1cccc(C(=[OH+])OCO)c1        201.3
aminomethyl      NCc1cccc(C(=O)OCO)c1            NCc1cccc(C(=[OH+])OCO)c1            204.9
phenyl           O=C(OCO)c1cccc(-c2ccccc2)c1     OCOC(=[OH+])c1cccc(-c2ccccc2)c1     204.3
hydroxy          O=C(OCO)c1cccc(O)c1             OCOC(=[OH+])c1cccc(O)c1             202.8
methoxycarbonyl  COC(=O)c1cccc(C(=O)OCO)c1       COC(=O)c1cccc(C(=[OH+])OCO)c1       199.9
isopropyl        CC(C)c1cccc(C(=O)OCO)c1         CC(C)c1cccc(C(=[OH+])OCO)c1         205.0
methyl           Cc1cccc(C(=O)OCO)c1             Cc1cccc(C(=[OH+])OCO)c1             201.8
mercapto         O=C(OCO)c1cccc(S)c1             OCOC(=[OH+])c1cccc(S)c1             199.0
H                O=C(OCO)c1ccccc1                OCOC(=[OH+])c1ccccc1                200.0
acetyl           CC(=O)c1cccc(C(=O)OCO)c1        CC(=O)c1cccc(C(=[OH+])OCO)c1        201.0
bromo            O=C(OCO)c1cccc(Br)c1            OCOC(=[OH+])c1cccc(Br)c1            196.8
acetoxy          CC(=O)Oc1cccc(C(=O)OCO)c1       CC(=O)Oc1cccc(C(=[OH+])OCO)c1       203.2
methylsulfonyl   CS(=O)(=O)c1cccc(C(=O)OCO)c1    CS(=O)(=O)c1cccc(C(=[OH+])OCO)c1    197.5
acetamido        CC(=O)Nc1cccc(C(=O)OCO)c1       CC(=O)Nc1cccc(C(=[OH+])OCO)c1       205.9
dimethylamino    CN(C)c1cccc(C(=O)OCO)c1         CN(C)c1cccc(C(=[OH+])OCO)c1         207.8
tert-butyl       CC(C)(C)c1cccc(C(=O)OCO)c1      CC(C)(C)c1cccc(C(=[OH+])OCO)c1      205.5
cyano            N#Cc1cccc(C(=O)OCO)c1           N#Cc1cccc(C(=[OH+])OCO)c1           191.6
methoxy          COc1cccc(C(=O)OCO)c1            COc1cccc(C(=[OH+])OCO)c1            204.0
nitro            O=C(OCO)c1cccc([N+](=O)[O-])c1  O=[N+]([O-])c1cccc(C(=[OH+])OCO)c1  194.9
benzyl           O=C(OCO)c1cccc(Cc2ccccc2)c1     OCOC(=[OH+])c1cccc(Cc2ccccc2)c1     205.8
methylthio       CSc1cccc(C(=O)OCO)c1            CSc1cccc(C(=[OH+])OCO)c1            203.4
ethyl            CCc1cccc(C(=O)OCO)c1            CCc1cccc(C(=[OH+])OCO)c1            204.6
formyl           O=Cc1cccc(C(=O)OCO)c1           O=Cc1cccc(C(=[OH+])OCO)c1           199.0
trifluoromethyl  O=C(OCO)c1cccc(C(F)(F)F)c1      OCOC(=[OH+])c1cccc(C(F)(F)F)c1      197.3
cyclopropyl      O=C(OCO)c1cccc(C2CC2)c1         OCOC(=[OH+])c1cccc(C2CC2)c1         202.9
vinyl            C=Cc1cccc(C(=O)OCO)c1           C=Cc1cccc(C(=[OH+])OCO)c1           200.9
chloro           O=C(OCO)c1cccc(Cl)c1            OCOC(=[OH+])c1cccc(Cl)c1            199.4
amino            Nc1cccc(C(=O)OCO)c1             Nc1cccc(C(=[OH+])OCO)c1             203.6
hydroxymethyl    O=C(OCO)c1cccc(CO)c1            OCOC(=[OH+])c1cccc(CO)c1            205.3
fluoro           O=C(OCO)c1cccc(F)c1             OCOC(=[OH+])c1cccc(F)c1             196.5
carboxy          O=C(O)c1cccc(C(=O)OCO)c1        O=C(O)c1cccc(C(=[OH+])OCO)c1        200.0